**Calculated tautomeric equilibria (gas phase, 298.15 K, from a machine-learned potential, ±0.02 eV)**

tautomer A: tautomer B, ΔH (A to B) (eV), ΔG (A to B) (eV)
- COC(=O)COCBr: COC(O)=COCBr, 1.136, 1.143
- COC(=O)COCC(=O)O: COC(O)=COC=C(O)O, 2.179, 2.139
- COC(=O)COCC(=O)O: COC(=O)COC=C(O)O, 1.005, 1.010
- COC(=O)COCC(=O)O: COC(O)=COCC(=O)O, 0.993, 1.012
- COC(=O)COCC(=O)OC: COC(=O)COC=C(O)OC, 0.983, 1.012
- COC(=O)COCC(=O)OC: COC(O)=COC=C(O)OC, 2.256, 2.213
- COC(=O)COCC(C)(C)C: COC(O)=COCC(C)(C)C, 1.081, 1.093